## Computed electron affinities of radicals (isolated molecules, 298.15 K, ±0.03 eV)

radical	anion	electron affinity (eV)
[CH2]C(=O)NC=C=CCc1ccncc1	[CH2-]C(=O)NC=C=CCc1ccncc1	2.056
CC(=O)[N]C=C=CCc1ccncc1	CC(=O)[N-]C=C=CCc1ccncc1	2.752
COCSC[S]	COCSC[S-]	2.386
[C]#Cc1ccc2c(C(C)=O)c[nH]c2c1	[C-]#Cc1ccc2c(C(C)=O)c[nH]c2c1	3.196
C#Cc1ccc2c(C([CH2])=O)c[nH]c2c1	C#Cc1ccc2c(C([CH2-])=O)c[nH]c2c1	2.006
C#Cc1ccc2c(c1)[N]C=C2C(C)=O	C#Cc1ccc2c(C(C)=O)c[n-]c2c1	3.265